Computed vibrations (isolated molecules, harmonic)

O=C(O)N(Cl)c1ccccc1, C7H6ClNO2

Harmonic vibrations (cm^-1): 25, 35, 100, 124, 220, 278, 368, 387, 414, 461, 518, 532, 624, 638, 700, 710, 759, 776, 849, 930, 965, 987, 1007, 1021, 1044, 1056, 1100, 1174, 1192, 1207, 1298, 1320, 1351, 1438, 1491, 1533, 1638, 1646, 1812, 3188, 3196, 3204, 3211, 3218, 3806
Zero-point energy: 320.3 kJ/mol
Entropy at 298.15 K (vibrations below 60 cm^-1 counted as 60): 413.2 J/(mol K)
Rotational constants (GHz): 1.768, 0.694, 0.562

C=C[C@H](N/C=C/B(O)O)C(F)(F)F, C6H9BF3NO2

Harmonic vibrations (cm^-1): 36, 44, 60, 88, 100, 128, 168, 184, 218, 242, 324, 365, 381, 414, 422, 466, 495, 518, 546, 559, 578, 608, 656, 672, 739, 812, 872, 911, 959, 964, 998, 1010, 1018, 1028, 1035, 1133, 1171, 1226, 1230, 1270, 1298, 1324, 1345, 1360, 1381, 1406, 1425, 1449, 1548, 1674, 1699, 3050, 3145, 3159, 3182, 3182, 3253, 3651, 3870, 3898
Zero-point energy: 424.3 kJ/mol
Entropy at 298.15 K (vibrations below 60 cm^-1 counted as 60): 491.4 J/(mol K)
Rotational constants (GHz): 1.516, 0.340, 0.320

C#CN(C(=O)c1nnccc1N(C)C)[Si](C)(C)C, C12H18N4OSi

Harmonic vibrations (cm^-1): 28, 31, 45, 58, 91, 109, 118, 131, 142, 146, 152, 173, 179, 181, 190, 196, 212, 216, 237, 243, 271, 295, 309, 360, 407, 450, 464, 481, 521, 531, 548, 576, 637, 645, 656, 689, 692, 706, 707, 750, 756, 781, 787, 812, 836, 850, 872, 878, 888, 982, 990, 1074, 1096, 1126, 1135, 1142, 1155, 1202, 1213, 1231, 1287, 1289, 1293, 1300, 1357, 1387, 1424, 1451, 1456, 1458, 1461, 1463, 1468, 1470, 1480, 1501, 1504, 1512, 1518, 1542, 1584, 1622, 1724, 2196, 3000, 3030, 3033, 3033, 3034, 3094, 3108, 3110, 3112, 3115, 3118, 3128, 3133, 3142, 3142, 3189, 3223, 3470
Zero-point energy: 749.7 kJ/mol
Entropy at 298.15 K (vibrations below 60 cm^-1 counted as 60): 628.7 J/(mol K)
Rotational constants (GHz): 0.646, 0.271, 0.233

c1ccc2c(c1)CCC[C@H]1CCCCNC[C@H]21, C16H23N

Harmonic vibrations (cm^-1): 43, 65, 97, 124, 165, 195, 222, 233, 261, 284, 310, 330, 358, 372, 407, 429, 449, 472, 485, 522, 526, 569, 612, 642, 727, 748, 761, 766, 775, 788, 847, 869, 874, 882, 892, 907, 955, 962, 969, 985, 995, 1008, 1027, 1041, 1064, 1074, 1080, 1107, 1114, 1124, 1139, 1149, 1171, 1175, 1181, 1198, 1203, 1228, 1244, 1256, 1271, 1279, 1290, 1300, 1309, 1322, 1336, 1344, 1362, 1368, 1375, 1377, 1383, 1388, 1391, 1400, 1412, 1425, 1483, 1486, 1488, 1490, 1492, 1496, 1501, 1502, 1505, 1511, 1529, 1627, 1651, 2927, 2953, 2990, 3005, 3018, 3025, 3032, 3033, 3037, 3052, 3061, 3064, 3066, 3070, 3074, 3079, 3081, 3088, 3165, 3172, 3188, 3203, 3544
Zero-point energy: 953.9 kJ/mol
Entropy at 298.15 K (vibrations below 60 cm^-1 counted as 60): 492.4 J/(mol K)
Rotational constants (GHz): 0.767, 0.363, 0.287

c1ccc2c(c1)CCC[C@H]1CCCCNC[C@@H]21, C16H23N

Harmonic vibrations (cm^-1): 40, 61, 86, 108, 170, 183, 206, 262, 281, 283, 319, 329, 347, 376, 411, 422, 451, 466, 512, 529, 546, 566, 595, 649, 718, 726, 752, 763, 768, 813, 836, 841, 870, 882, 889, 899, 934, 957, 962, 993, 995, 1005, 1023, 1050, 1055, 1071, 1078, 1106, 1110, 1132, 1139, 1159, 1175, 1181, 1186, 1209, 1219, 1236, 1237, 1250, 1264, 1274, 1300, 1308, 1314, 1327, 1334, 1352, 1357, 1371, 1374, 1379, 1388, 1395, 1399, 1406, 1419, 1430, 1479, 1482, 1484, 1487, 1493, 1494, 1500, 1503, 1516, 1520, 1532, 1627, 1649, 2968, 2970, 2998, 3009, 3018, 3023, 3026, 3029, 3047, 3050, 3061, 3067, 3071, 3074, 3076, 3080, 3081, 3095, 3165, 3169, 3188, 3204, 3560
Zero-point energy: 954.7 kJ/mol
Entropy at 298.15 K (vibrations below 60 cm^-1 counted as 60): 494.5 J/(mol K)
Rotational constants (GHz): 0.815, 0.333, 0.288

Cc1ccc(-c2cc(C3CC3)[nH]n2)cc1, C13H14N2

Harmonic vibrations (cm^-1): 12, 26, 27, 62, 92, 121, 186, 208, 287, 326, 340, 402, 410, 419, 486, 508, 538, 590, 648, 657, 703, 706, 730, 799, 809, 813, 837, 839, 856, 908, 939, 964, 969, 991, 1007, 1033, 1039, 1058, 1064, 1069, 1086, 1113, 1131, 1132, 1178, 1203, 1207, 1216, 1236, 1246, 1275, 1313, 1337, 1387, 1417, 1424, 1453, 1472, 1474, 1491, 1496, 1504, 1516, 1575, 1616, 1633, 1668, 3036, 3102, 3125, 3150, 3155, 3160, 3169, 3171, 3191, 3206, 3239, 3252, 3267, 3678
Zero-point energy: 635.1 kJ/mol
Entropy at 298.15 K (vibrations below 60 cm^-1 counted as 60): 487.1 J/(mol K)
Rotational constants (GHz): 2.148, 0.250, 0.229